Bond dissociation enthalpy by substituent, computed (isolated molecules, 298.15 K, ±2 kJ/mol)

substituent,molecule,product,bond dissociation enthalpy (kJ/mol)
tert-butyl,CC(C)(C)COC(=O)c1ccccc1,CC(C)(C)COC(=O)c1c[c]ccc1 + [H],472
acetyl,CC(=O)COC(=O)c1ccccc1,CC(=O)COC(=O)c1c[c]ccc1 + [H],473
methoxy,COCOC(=O)c1ccccc1,COCOC(=O)c1c[c]ccc1 + [H],473
carboxy,O=C(O)COC(=O)c1ccccc1,O=C(O)COC(=O)c1c[c]ccc1 + [H],473
formyl,O=CCOC(=O)c1ccccc1,O=CCOC(=O)c1c[c]ccc1 + [H],473